Conformers (computed, isolated molecules, atoms numbered as in the SMILES, hydrogens last, machine-learned potential, ±0.1 kcal/mol)

OB(O)[C@@H]1CCC[C@@]1(NCc1nccc2cscc12)OC(F)(F)F:

{"conformer": "1", "shape": "H25-O1-B2-O3 4°; O1-B2-O3-H26 -4°; O1-B2-C4-C5 -142°; C7-C8-N9-C10 177°; C8-N9-C10-C11 -161°", "relative_energy_kcal_per_mol": 0.00}
{"conformer": "2", "shape": "H25-O1-B2-O3 -3°; O1-B2-O3-H26 -175°; O1-B2-C4-C5 42°; C7-C8-N9-C10 173°; C8-N9-C10-C11 -147°; hydrogen bond N9-H···N12 2.10 Å", "relative_energy_kcal_per_mol": 2.56}
{"conformer": "3", "shape": "H25-O1-B2-O3 -6°; O1-B2-O3-H26 4°; O1-B2-C4-C5 33°; C7-C8-N9-C10 171°; C8-N9-C10-C11 -93°", "relative_energy_kcal_per_mol": 2.59}
{"conformer": "4", "shape": "H25-O1-B2-O3 -179°; O1-B2-O3-H26 0°; O1-B2-C4-C5 -8°; C7-C8-N9-C10 -51°; C8-N9-C10-C11 90°; hydrogen bond N9-H···O3 2.25 Å", "relative_energy_kcal_per_mol": 2.88}
{"conformer": "5", "shape": "H25-O1-B2-O3 2°; O1-B2-O3-H26 -1°; O1-B2-C4-C5 160°; C7-C8-N9-C10 -70°; C8-N9-C10-C11 -173°", "relative_energy_kcal_per_mol": 7.95}

OB(O)[C@@H]1CCC[C@]1(NCc1nccc2cscc12)OC(F)(F)F:

{"conformer": "1", "shape": "H25-O1-B2-O3 -2°; O1-B2-O3-H26 177°; O1-B2-C4-C5 19°; C7-C8-N9-C10 -171°; C8-N9-C10-C11 -132°; hydrogen bond O3-H···N12 1.82 Å", "relative_energy_kcal_per_mol": 0.00}
{"conformer": "2", "shape": "H25-O1-B2-O3 179°; O1-B2-O3-H26 -177°; O1-B2-C4-C5 -104°; C7-C8-N9-C10 -173°; C8-N9-C10-C11 94°; hydrogen bond O3-H···O20 1.99 Å", "relative_energy_kcal_per_mol": 1.75}
{"conformer": "3", "shape": "H25-O1-B2-O3 -3°; O1-B2-O3-H26 6°; O1-B2-C4-C5 -19°; C7-C8-N9-C10 -61°; C8-N9-C10-C11 174°; hydrogen bond N9-H···O3 2.20 Å", "relative_energy_kcal_per_mol": 5.30}
{"conformer": "4", "shape": "H25-O1-B2-O3 -3°; O1-B2-O3-H26 3°; O1-B2-C4-C5 47°; C7-C8-N9-C10 -175°; C8-N9-C10-C11 -172°", "relative_energy_kcal_per_mol": 6.69}
{"conformer": "5", "shape": "H25-O1-B2-O3 3°; O1-B2-O3-H26 -178°; O1-B2-C4-C5 -178°; C7-C8-N9-C10 47°; C8-N9-C10-C11 -90°; hydrogen bond N9-H···O1 2.24 Å", "relative_energy_kcal_per_mol": 8.64}